## Reaction enthalpies from bond strengths, computed (isolated molecules, 298.15 K, bond dissociation enthalpies in kJ/mol, ±2 kJ/mol)

[N-]=[N+]=NC(=O)C1CCCC([N+](=O)[O-])C1 + [H][H] -> [N-]=[N+]=NC(=O)C1CCCCC1 + O=[NH+][O-]: ΔH -14 kJ/mol
  broken: C-N in [N-]=[N+]=NC(=O)C1CCCC([N+](=O)[O-])C1 260, H-H in [H][H] 435
  formed: C-H in [N-]=[N+]=NC(=O)C1CCCCC1 415, N-H in O=[NH+][O-] 294